**Reaction energies (calculated, gas phase, 298.15 K, ±3 kJ/mol)**

| reaction | type | ΔH (kJ/mol) | Gibbs energy of reaction (kJ/mol) |
| --- | --- | --- | --- |
| C=C(C=CN)C(F)(F)F + BrBr ⇌ C=C(C(Br)C(N)Br)C(F)(F)F | addition of bromine to the C=C bond | -90.3 | -40.3 |
| C=C(C=CNC(C)=O)N(C)C + O ⇌ C=C(C(O)CNC(C)=O)N(C)C | addition of water to the C=C bond | -10.5 | 36.9 |
| C=C(C=CNC(C)=O)N(C)C + BrBr ⇌ C=C(C(Br)C(Br)NC(C)=O)N(C)C | addition of bromine to the C=C bond | -73.0 | -26.4 |
| C=C(C=CO)S(C)(=O)=O + Br ⇌ CC(Br)(C=CO)S(C)(=O)=O | addition of hydrogen bromide to the C=C bond | -45.7 | -0.9 |
| C=C(C=CO)S(C)(=O)=O + O ⇌ C=C(CC(O)O)S(C)(=O)=O | addition of water to the C=C bond | -42.5 | 4.3 |
| C=C(C=CO)c1ccc(F)cc1 + Cl ⇌ CC(Cl)(C=CO)c1ccc(F)cc1 | addition of hydrogen chloride to the C=C bond | -40.0 | 6.0 |
| C=C(C=CO)c1ccc(F)cc1 + [H][H] ⇌ C=C(CCO)c1ccc(F)cc1 | hydrogenation of the C=C bond | -94.1 | -58.8 |
| C=C(C=CO)c1ccccc1 + Br ⇌ OC=CC(CBr)c1ccccc1 | addition of hydrogen bromide to the C=C bond | -46.2 | -2.6 |
| C=C(C=CO)c1ccccc1 + [H][H] ⇌ CC(C=CO)c1ccccc1 | hydrogenation of the C=C bond | -98.5 | -62.5 |
| C=C(C=COC(C)=O)c1ccccc1 + C=CC=C ⇌ C=C(c1ccccc1)C1CC=CCC1OC(C)=O | Diels-Alder reaction with 1,3-butadiene | -163.0 | -97.5 |
| C=C(C=COC(C)=O)c1ccccc1 + Br ⇌ C=C(c1ccccc1)C(Br)COC(C)=O | addition of hydrogen bromide to the C=C bond | -57.5 | -10.1 |
| C=C(C=COC)C1CO1 + C=CC=C ⇌ COC=CC1(C2CO2)CC=CCC1 | Diels-Alder reaction with 1,3-butadiene | -145.5 | -81.6 |
| C=C(C=COC)C1CO1 + Br ⇌ C=C(C(Br)COC)C1CO1 | addition of hydrogen bromide to the C=C bond | -42.1 | 1.2 |
| C=C(C=COC)OC(F)(F)F + [H][H] ⇌ COC=CC(C)OC(F)(F)F | hydrogenation of the C=C bond | -116.4 | -82.2 |
| C=C(C=COC)OC(F)(F)F + BrBr ⇌ C=C(OC(F)(F)F)C(Br)C(Br)OC | addition of bromine to the C=C bond | -95.0 | -46.9 |
| C=C(C=CP(C)C)C(F)(F)F + BrBr ⇌ CP(C)C=CC(Br)(CBr)C(F)(F)F | addition of bromine to the C=C bond | -83.5 | -34.8 |
| C=C(C=CP(C)C)C(F)(F)F + C=C ⇌ CP(C)C1C=C(C(F)(F)F)CCC1 | Diels-Alder reaction with ethylene | -176.3 | -117.8 |
| C=C(C=CP(C)C)CO + C=C ⇌ CP(C)C1C=C(CO)CCC1 | Diels-Alder reaction with ethylene | -166.7 | -108.2 |
| C=C(C=CP(C)C)CO + O ⇌ CP(C)C=CC(C)(O)CO | addition of water to the C=C bond | -52.4 | -3.4 |
| C=C(C=CP(C)C)P(C)C + ClCl ⇌ C=C(C=CP(C)CCl)P(C)C + Cl | chlorination of a saturated carbon | -109.0 | -106.4 |
| C=C(C=CP(C)C)P(C)C + Br ⇌ CP(C)C=CC(C)(Br)P(C)C | addition of hydrogen bromide to the C=C bond | -65.0 | -19.7 |
| C=C(C=CP(C)C)c1ccc(N)cc1 + C=C ⇌ CP(C)C1C=C(c2ccc(N)cc2)CCC1 | Diels-Alder reaction with ethylene | -165.6 | -107.2 |
| C=C(C=CP(C)C)c1ccc(N)cc1 + C ⇌ C=CC=CP(C)C + Cc1ccc(N)cc1 | exchange of groups with methane | 26.7 | 11.6 |